Conformers (computed, gas phase, atoms numbered as in the SMILES, hydrogens last, ±0.1 kcal/mol)

**O=C(O)CC(=O)Nc1cccc(CO)c1**

conformer	shape	relative energy (kcal/mol)
1	O1-C2-O3-H16 1°; O1-C2-C4-C5 27°; C2-C4-C5-O6 161°; C4-C5-N7-C8 -179°; C5-N7-C8-C9 -176°; hydrogen bond N7-H···O1 1.91 Å	0.00
2	O1-C2-O3-H16 1°; O1-C2-C4-C5 20°; C2-C4-C5-O6 165°; C4-C5-N7-C8 -179°; C5-N7-C8-C9 4°; hydrogen bond N7-H···O1 1.90 Å	0.24
3	O1-C2-O3-H16 -1°; O1-C2-C4-C5 -26°; C2-C4-C5-O6 -161°; C4-C5-N7-C8 179°; C5-N7-C8-C9 175°; hydrogen bond N7-H···O1 1.91 Å	0.80
4	O1-C2-O3-H16 180°; O1-C2-C4-C5 180°; C2-C4-C5-O6 1°; C4-C5-N7-C8 -180°; C5-N7-C8-C9 3°; hydrogen bond O3-H···O6 1.68 Å	1.65

**O=CCC(=O)Nc1cccc(C(=O)O)c1**

conformer	shape	relative energy (kcal/mol)
1	O1-C2-C3-C4 1°; C2-C3-C4-O5 178°; C3-C4-N6-C7 -179°; C4-N6-C7-C8 0°; C10-C11-C12-O13 180°; hydrogen bond N6-H···O1 1.89 Å	0.00
2	O1-C2-C3-C4 0°; C2-C3-C4-O5 179°; C3-C4-N6-C7 180°; C4-N6-C7-C8 0°; C10-C11-C12-O13 0°; hydrogen bond N6-H···O1 1.89 Å	0.12
3	O1-C2-C3-C4 1°; C2-C3-C4-O5 179°; C3-C4-N6-C7 180°; C4-N6-C7-C8 -179°; C10-C11-C12-O13 0°; hydrogen bond N6-H···O1 1.89 Å	0.50
4	O1-C2-C3-C4 1°; C2-C3-C4-O5 179°; C3-C4-N6-C7 180°; C4-N6-C7-C8 -180°; C10-C11-C12-O13 179°; hydrogen bond N6-H···O1 1.89 Å	0.92
5	O1-C2-C3-C4 -137°; C2-C3-C4-O5 -55°; C3-C4-N6-C7 179°; C4-N6-C7-C8 2°; C10-C11-C12-O13 180°	1.91

**O=CCC(=O)Nc1cccc(C2CC2)c1**

conformer	shape	relative energy (kcal/mol)
1	O1-C2-C3-C4 0°; C2-C3-C4-O5 180°; C3-C4-N6-C7 -180°; C4-N6-C7-C8 0°; C10-C11-C12-C13 -35°; hydrogen bond N6-H···O1 1.90 Å	0.00
2	O1-C2-C3-C4 0°; C2-C3-C4-O5 -179°; C3-C4-N6-C7 179°; C4-N6-C7-C8 0°; C10-C11-C12-C13 73°; hydrogen bond N6-H···O1 1.90 Å	0.96
3	O1-C2-C3-C4 1°; C2-C3-C4-O5 178°; C3-C4-N6-C7 -180°; C4-N6-C7-C8 -180°; C10-C11-C12-C13 127°; hydrogen bond N6-H···O1 1.90 Å	1.02
4	O1-C2-C3-C4 135°; C2-C3-C4-O5 57°; C3-C4-N6-C7 180°; C4-N6-C7-C8 177°; C10-C11-C12-C13 -34°	1.69
5	O1-C2-C3-C4 131°; C2-C3-C4-O5 66°; C3-C4-N6-C7 178°; C4-N6-C7-C8 7°; C10-C11-C12-C13 -145°	1.96

**O=CCC(=O)Nc1cccc(CO)c1**

conformer	shape	relative energy (kcal/mol)
1	O1-C2-C3-C4 9°; C2-C3-C4-O5 171°; C3-C4-N6-C7 -180°; C4-N6-C7-C8 -179°; C10-C11-C12-O13 45°; hydrogen bond N6-H···O1 1.90 Å	0.00
2	O1-C2-C3-C4 4°; C2-C3-C4-O5 175°; C3-C4-N6-C7 180°; C4-N6-C7-C8 -172°; C10-C11-C12-O13 55°; hydrogen bond N6-H···O1 1.89 Å	0.05
3	O1-C2-C3-C4 0°; C2-C3-C4-O5 180°; C3-C4-N6-C7 -179°; C4-N6-C7-C8 -2°; C10-C11-C12-O13 46°; hydrogen bond N6-H···O1 1.89 Å	0.20
4	O1-C2-C3-C4 5°; C2-C3-C4-O5 174°; C3-C4-N6-C7 -180°; C4-N6-C7-C8 -1°; C10-C11-C12-O13 106°; hydrogen bond N6-H···O1 1.89 Å	0.29
5	O1-C2-C3-C4 0°; C2-C3-C4-O5 -179°; C3-C4-N6-C7 179°; C4-N6-C7-C8 0°; C10-C11-C12-O13 -30°; hydrogen bond N6-H···O1 1.90 Å	1.32

**O=Cc1cccc(NC(=O)CBr)c1**

conformer	shape	relative energy (kcal/mol)
1	O1-C2-C3-C4 179°; C6-C7-N8-C9 -1°; C7-N8-C9-O10 0°; N8-C9-C11-Br12 6°	0.00
2	O1-C2-C3-C4 -180°; C6-C7-N8-C9 179°; C7-N8-C9-O10 0°; N8-C9-C11-Br12 4°	1.13
3	O1-C2-C3-C4 -179°; C6-C7-N8-C9 -51°; C7-N8-C9-O10 -175°; N8-C9-C11-Br12 100°	5.38
4	O1-C2-C3-C4 -2°; C6-C7-N8-C9 130°; C7-N8-C9-O10 -175°; N8-C9-C11-Br12 99°	5.48

**O=Cc1cccc(NC(=O)CF)c1**

conformer	shape	relative energy (kcal/mol)
1	O1-C2-C3-C4 -180°; C6-C7-N8-C9 0°; C7-N8-C9-O10 0°; N8-C9-C11-F12 0°	0.00
2	O1-C2-C3-C4 180°; C6-C7-N8-C9 180°; C7-N8-C9-O10 0°; N8-C9-C11-F12 0°	1.18
3	O1-C2-C3-C4 -179°; C6-C7-N8-C9 0°; C7-N8-C9-O10 0°; N8-C9-C11-F12 179°	5.53
4	O1-C2-C3-C4 0°; C6-C7-N8-C9 0°; C7-N8-C9-O10 0°; N8-C9-C11-F12 179°	6.47